Proton affinities (computed, isolated molecules, 298.15 K, from a machine-learned potential, ±0.5 kcal/mol):

COc1cnc(OC)cn1

ion formed: atom | proton affinity (kcal/mol)
- COc1c[nH+]c(OC)cn1: N | 215.4
- COc1cnc([OH+]C)cn1: O | 184.9

COc1cnc(S(C)(=O)=O)cn1

- COc1c[nH+]c(S(C)(=O)=O)cn1: N | 209.0
- COc1cnc(S(C)(=O)=O)c[nH+]1: N | 204.5
- COc1cnc(S(C)(=O)=[OH+])cn1: O | 199.2
- C[OH+]c1cnc(S(C)(=O)=O)cn1: O | 170.8

COc1cnc(SC)cn1

- COc1c[nH+]c(SC)cn1: N | 216.6
- COc1cnc(SC)c[nH+]1: N | 214.7
- COc1cnc([SH+]C)cn1: S | 200.2
- C[OH+]c1cnc(SC)cn1: O | 183.3

CS(=O)(=O)c1cnc(C(=O)O)cn1

- CS(=O)(=O)c1c[nH+]c(C(=O)O)cn1: N | 202.1
- CS(=O)(=O)c1cnc(C(=O)O)c[nH+]1: N | 200.0
- CS(=O)(=O)c1cnc(C(O)=[OH+])cn1: O | 190.9
- CS(=O)(=[OH+])c1cnc(C(=O)O)cn1: O | 189.4
- CS(=O)(=O)c1cnc(C(=O)[OH2+])cn1: O | 171.9